Conformers of C=C(C)C(=S)Cc1ccc(N)cc1 (calculated, isolated molecules, atoms numbered as in the SMILES, hydrogens last, from a machine-learned potential, ±0.1 kcal/mol):

conformer,shape,ΔE (kcal/mol)
1,C1-C2-C4-S5 -179°; C2-C4-C6-C7 -74°; C4-C6-C7-C8 131°; C9-C10-N11-H23 27°,0.00
2,C1-C2-C4-S5 -180°; C2-C4-C6-C7 -74°; C4-C6-C7-C8 -50°; C9-C10-N11-H23 157°,0.03